Isomers, computed (isolated molecules, 298.15 K)

**C14H13NS (±0.011 eV)**

isomer: ΔH relative to the lowest isomer listed (eV)
- CS/C=C/C=C\C=C/c1ccc(C#N)cc1: 0.174
- CS/C=C/C=C\C=C\c1ccc(C#N)cc1: 0.065
- CS/C=C/C=C/C=C\c1ccc(C#N)cc1: 0.043
- CS/C=C/C=C/C=C/c1ccc(C#N)cc1: 0.000

**C11H16N4O2 (±0.012 eV)**

- O=C(O[C@@]12CCCC[C@H]1CCN2)c1nnc[nH]1: 0.058
- O=C(O[C@@]12CCCC[C@@H]1CCN2)c1nnc[nH]1: 0.000

**C7H8O2 (±0.018 eV)**

- C#CCCC(=O)[C@@H]1CO1: 2.434
- COC(=O)[C@@H]1[C@@H]2C=C[C@@H]21: 2.158
- C#CCC(=O)/C=C/OC: 2.075
- C#CCCC(=O)C(C)=O: 1.281
- C#C[C@@H]1C[C@@H]1CC(=O)O: 1.248
- C#CC[C@@H](C=C)C(=O)O: 1.113
- C#CC/C(O)=C/C(C)=O: 1.024
- CCc1ccc(C=O)o1: 0.000

**C8H7F2N5O (±0.03 eV)**

- FC(F)c1cnnc(OCn2ccnc2)n1: 0.496
- CC(=O)N(c1nnnc2cc[nH]c12)C(F)F: 0.000

**C10H7F3N2O2 (±0.012 eV)**

- O=[N+]([O-])c1ccc(/N=C\C=C/C(F)(F)F)cc1: 0.180
- O=[N+]([O-])c1ccc(/N=C/C=C\C(F)(F)F)cc1: 0.102
- O=[N+]([O-])c1ccc(/N=C\C=C\C(F)(F)F)cc1: 0.064
- O=[N+]([O-])c1ccc(/N=C/C=C/C(F)(F)F)cc1: 0.000

**C15H14O2 (±0.03 eV)**

- COc1ccc(Cc2cccc(C=O)c2)cc1: 1.094
- COc1cccc(CC(=O)c2ccccc2)c1: 0.945
- O=C(OCCc1ccccc1)c1ccccc1: 0.175
- CCOC(=O)c1cccc(-c2ccccc2)c1: 0.000

**C15H23N3O4 (±0.014 eV)**

- CC(=O)NCCO[C@@H]1C[C@H](C(N)=O)[C@H](N(C)c2ccco2)C1: 0.353
- CC(=O)NCCO[C@@H]1C[C@@H](C(N)=O)[C@@H](N(C)c2ccco2)C1: 0.241
- CC(=O)NCCO[C@H]1C[C@@H](N(C)c2ccco2)[C@H](C(N)=O)C1: 0.133
- CC(=O)NCCO[C@@H]1C[C@@H](N(C)c2ccco2)[C@H](C(N)=O)C1: 0.000

**C8H10N2O2 (±0.01 eV)**

- N/C(COc1ccccc1)=N/O: 0.190
- N/C(COc1ccccc1)=N\O: 0.000